Conformers, calculated (isolated molecules, atoms numbered as in the SMILES, hydrogens last, ±0.004 eV):

C#Cc1cccc(NCF)c1

conformer	shape	ΔE (eV)
1	C6-C7-N8-C9 2°; C7-N8-C9-F10 69°	0.000
2	C6-C7-N8-C9 -179°; C7-N8-C9-F10 70°	0.003
3	C6-C7-N8-C9 169°; C7-N8-C9-F10 175°	0.229

19
C#Cc1cccc(NCF)c1 conformer 1, 0.000 eV
C -1.58 0.26 3.98
C -1.33 0.20 2.80
C -1.04 0.13 1.40
C -2.07 0.22 0.46
C -1.77 0.15 -0.89
C -0.45 0.01 -1.32
C 0.58 -0.11 -0.38
N 1.91 -0.32 -0.76
C 2.30 -0.39 -2.10
F 2.21 0.85 -2.76
C 0.27 -0.04 0.98
H -1.79 0.31 5.02
H -3.09 0.34 0.80
H -2.55 0.24 -1.62
H -0.23 0.01 -2.38
H 2.59 0.04 -0.12
H 3.34 -0.70 -2.17
H 1.66 -1.07 -2.66
H 1.06 -0.13 1.71

19
C#Cc1cccc(NCF)c1 conformer 2, 0.003 eV
C -2.07 -3.28 -0.60
C -1.24 -2.40 -0.62
C -0.27 -1.35 -0.64
C 0.87 -1.47 -1.44
C 1.81 -0.45 -1.44
C 1.62 0.69 -0.67
C 0.48 0.82 0.13
N 0.29 2.00 0.85
C -0.81 2.20 1.69
F -0.77 1.40 2.85
C -0.46 -0.21 0.15
H -2.79 -4.05 -0.59
H 1.02 -2.35 -2.04
H 2.70 -0.53 -2.05
H 2.35 1.49 -0.69
H 1.14 2.47 1.12
H -1.73 1.94 1.18
H -0.83 3.23 2.03
H -1.32 -0.17 0.79

19
C#Cc1cccc(NCF)c1 conformer 3, 0.229 eV
C -1.87 -2.73 2.12
C -1.58 -1.85 1.35
C -1.23 -0.80 0.44
C -2.22 -0.15 -0.31
C -1.85 0.87 -1.17
C -0.53 1.25 -1.30
C 0.47 0.60 -0.56
N 1.80 0.98 -0.76
C 2.81 0.51 0.13
F 4.02 0.94 -0.36
C 0.11 -0.42 0.32
H -2.13 -3.50 2.80
H -3.25 -0.45 -0.20
H -2.61 1.38 -1.75
H -0.25 2.03 -1.99
H 1.91 1.96 -0.98
H 2.73 0.90 1.15
H 2.81 -0.58 0.15
H 0.84 -0.93 0.92

CC(C)(C)[C@@H]1CCCC[C@@H]1F

conformer	shape	ΔE (eV)
1	C1-C2-C5-C6 48°; C2 on C5 equatorial; F11 on C10 axial	0.000
2	C1-C2-C5-C6 -72°	0.245
3	C1-C2-C5-C6 -151°; C2 on C5 axial; F11 on C10 equatorial	0.248
4	C1-C2-C5-C6 169°; C2 on C5 axial; F11 on C10 equatorial	0.300

CC(C)(C)[C@@H]1CCCC[C@H]1F

conformer	shape	ΔE (eV)
1	C1-C2-C5-C6 -159°; C2 on C5 equatorial; F11 on C10 equatorial	0.000
2	C1-C2-C5-C6 174°	0.156

COc1ccc([C@@H](N)C(=O)NCN(C)C)cc1

conformer	shape	ΔE (eV)
1	C1-O2-C3-C4 179°; C5-C6-C7-N8 157°; C6-C7-N8-H24 -169°; C6-C7-C9-O10 82°; C7-C9-N11-C12 167°	0.000
2	C1-O2-C3-C4 179°; C5-C6-C7-N8 156°; C6-C7-N8-H24 -51°; C6-C7-C9-O10 82°; C7-C9-N11-C12 166°	0.035
3	C1-O2-C3-C4 179°; C5-C6-C7-N8 -41°; C6-C7-N8-H24 165°; C6-C7-C9-O10 -163°; C7-C9-N11-C12 178°	0.048
4	C1-O2-C3-C4 2°; C5-C6-C7-N8 158°; C6-C7-N8-H24 -49°; C6-C7-C9-O10 81°; C7-C9-N11-C12 178°	0.071
5	C1-O2-C3-C4 0°; C5-C6-C7-N8 118°; C6-C7-N8-H24 21°; C6-C7-C9-O10 -129°; C7-C9-N11-C12 -177°; hydrogen bond N8-H···O10 2.17 Å	0.082

c1ncc2c(n1)CCCCCC2

conformer	shape	ΔE (eV)
1	differs in other angles	0.000
2	differs in other angles	0.240
3	differs in other angles	0.263
4	differs in other angles	0.303

Cl/C=C/Cc1ccncc1

conformer	shape	ΔE (eV)
1	C2-C3-C4-C5 0°; C3-C4-C5-C6 89°	0.000
2	C2-C3-C4-C5 120°; C3-C4-C5-C6 98°	0.010

18
Cl/C=C/Cc1ccncc1 conformer 1, 0.000 eV
Cl 3.13 2.33 -1.14
C 1.75 1.34 -0.83
C 0.92 0.97 -1.80
C -0.30 0.11 -1.58
C -0.51 -0.31 -0.16
C -1.25 0.46 0.73
C -1.40 0.05 2.04
N -0.85 -1.07 2.53
C -0.14 -1.81 1.68
C 0.06 -1.48 0.34
H 1.64 1.06 0.21
H 1.11 1.30 -2.81
H -0.22 -0.77 -2.22
H -1.18 0.66 -1.93
H -1.72 1.38 0.40
H -1.97 0.64 2.74
H 0.29 -2.72 2.08
H 0.64 -2.12 -0.30

18
Cl/C=C/Cc1ccncc1 conformer 2, 0.010 eV
Cl -4.36 0.47 -0.67
C -2.72 0.68 -1.16
C -1.78 -0.24 -0.93
C -0.35 -0.05 -1.34
C 0.57 -0.09 -0.15
C 1.26 -1.25 0.20
C 2.06 -1.25 1.33
N 2.22 -0.19 2.13
C 1.56 0.92 1.79
C 0.73 1.02 0.68
H -2.53 1.62 -1.66
H -2.04 -1.15 -0.42
H -0.24 0.91 -1.86
H -0.06 -0.83 -2.05
H 1.18 -2.14 -0.41
H 2.61 -2.14 1.61
H 1.70 1.78 2.44
H 0.21 1.94 0.47